Vibrations (computed, gas phase, harmonic)

CP(C)[C@H]1N[C@@H]([N+](=O)[O-])C[C@H]1C#N, C7H12N3O2P

Harmonic vibrations (cm^-1): 46, 59, 69, 83, 118, 164, 171, 196, 204, 224, 257, 294, 309, 335, 377, 425, 485, 545, 558, 596, 659, 691, 712, 729, 818, 833, 837, 846, 864, 897, 916, 943, 972, 1000, 1013, 1059, 1111, 1171, 1210, 1230, 1265, 1321, 1325, 1328, 1341, 1342, 1350, 1377, 1400, 1452, 1462, 1471, 1477, 1488, 1489, 1619, 2290, 2997, 3032, 3037, 3085, 3095, 3105, 3115, 3120, 3128, 3150, 3162, 3564
Zero-point energy: 516.9 kJ/mol
Entropy at 298.15 K (vibrations below 60 cm^-1 counted as 60): 491.7 J/(mol K)
Rotational constants (GHz): 1.127, 0.548, 0.530

CP(C)[C@H]1N[C@@H]([N+](=O)[O-])C[C@@H]1C#N, C7H12N3O2P

Harmonic vibrations (cm^-1): 34, 52, 65, 94, 106, 165, 190, 205, 228, 236, 267, 284, 305, 340, 361, 457, 490, 508, 535, 559, 640, 656, 693, 729, 761, 830, 844, 853, 890, 902, 935, 969, 973, 1030, 1048, 1067, 1110, 1167, 1189, 1263, 1292, 1311, 1321, 1331, 1334, 1338, 1363, 1390, 1399, 1458, 1470, 1475, 1484, 1486, 1496, 1612, 2296, 3012, 3029, 3036, 3074, 3090, 3115, 3122, 3125, 3130, 3139, 3157, 3581
Zero-point energy: 517.4 kJ/mol
Entropy at 298.15 K (vibrations below 60 cm^-1 counted as 60): 491.4 J/(mol K)
Rotational constants (GHz): 1.003, 0.566, 0.443

CP(C)[C@H]1N[C@H]2[C@H](C(F)(F)F)[C@H]2[C@]1(S)[C@H](O)c1cncnc1, C13H17F3N3OPS

Harmonic vibrations (cm^-1): 28, 38, 48, 58, 68, 79, 87, 104, 137, 159, 176, 198, 202, 204, 213, 225, 237, 241, 273, 291, 300, 340, 352, 380, 404, 411, 422, 440, 460, 495, 538, 556, 580, 587, 635, 654, 680, 691, 692, 729, 746, 763, 806, 825, 837, 852, 869, 878, 901, 908, 920, 937, 972, 978, 984, 1006, 1019, 1022, 1055, 1060, 1067, 1095, 1111, 1120, 1135, 1142, 1152, 1184, 1197, 1201, 1213, 1221, 1244, 1266, 1287, 1292, 1309, 1316, 1329, 1332, 1344, 1359, 1379, 1426, 1454, 1459, 1467, 1472, 1474, 1475, 1482, 1493, 1606, 1635, 2657, 2992, 3028, 3031, 3034, 3118, 3126, 3127, 3134, 3141, 3180, 3191, 3193, 3196, 3216, 3528, 3750
Zero-point energy: 778.4 kJ/mol
Entropy at 298.15 K (vibrations below 60 cm^-1 counted as 60): 643.7 J/(mol K)
Rotational constants (GHz): 0.277, 0.207, 0.153